## Deprotonation enthalpies (calculated, gas phase, 298.15 K, machine-learned potential, ±0.6 kcal/mol)

### O=CCNc1cccc(O)c1

ion formed	atom	deprotonation enthalpy (kcal/mol)
O=CCNc1cccc([O-])c1	O	347.1
O=C[CH-]Nc1cccc(O)c1	C	350.6
O=CC[N-]c1cccc(O)c1	N	354.4

### NCc1ccc(-c2ccc([N+](=O)[O-])cc2)cc1

ion formed	atom	deprotonation enthalpy (kcal/mol)
[NH-]Cc1ccc(-c2ccc([N+](=O)[O-])cc2)cc1	N	379.6

### CC(C)c1cccc(C(=O)CS(C)(=O)=O)c1

ion formed	atom	deprotonation enthalpy (kcal/mol)
CC(C)c1cccc(C(=O)[CH-]S(C)(=O)=O)c1	C	336.8
[CH2-]S(=O)(=O)CC(=O)c1cccc(C(C)C)c1	C	358.8